Heats of reaction (calculated, isolated molecules, 298.15 K, machine-learned potential, ±4 kJ/mol):

{"reaction": "[N-]=[N+]=CC(=O)CCCl + ClCl = [N-]=[N+]=CC(=O)CC(Cl)Cl + Cl", "type": "chlorination of a saturated carbon", "heat_of_reaction_kj_per_mol": -105.7, "delta_g_kj_per_mol": -101.9}
{"reaction": "CSCNC(=O)c1cccc(C#N)c1 + ClCl = CSCNC(=O)c1cc(Cl)cc(C#N)c1 + Cl", "type": "chlorination of the aromatic ring", "heat_of_reaction_kj_per_mol": -115.8, "delta_g_kj_per_mol": -113.2}
{"reaction": "C=Cc1cc(-c2ccccc2)on1 + O[N+](=O)[O-] = C=Cc1cc(-c2cccc([N+](=O)[O-])c2)on1 + O", "type": "nitration of the aromatic ring with nitric acid", "heat_of_reaction_kj_per_mol": -124.3, "delta_g_kj_per_mol": -118.1}